**Electron affinities of radicals (calculated, gas phase, 298.15 K, machine-learned potential, ±0.5 kcal/mol)**

radical: anion | electron affinity (kcal/mol)
- O=C(O)[CH]C(=O)C1CO1: O=C(O)[CH-]C(=O)C1CO1 | 78.8
- [O]C(=O)CC(=O)C1CO1: O=C([O-])CC(=O)C1CO1 | 91.8